Tautomers, calculated (isolated molecules, 298.15 K, ±0.6 kcal/mol):

tautomer A: tautomer B, ΔH (A to B) (kcal/mol), ΔG (A to B) (kcal/mol)
- CC(C)(C)CC(=O)c1cccc(Br)c1: CC(C)(C)C=C(O)c1cccc(Br)c1, 12.1, 11.7
- COC(=O)C1CCN(C(=O)O)CC1: COC(O)=C1CCN(C(=O)O)CC1, 27.3, 26.8